Conformers (calculated, isolated molecules, atoms numbered as in the SMILES, hydrogens last, from a machine-learned potential, ±0.004 eV)

COC(=O)[C@H]1CC[C@@H](c2ccc(C#N)cc2)C1

conformer	shape	energy above the lowest (eV)
1	C1-O2-C3-O4 1°; O2-C3-C5-C6 86°; C7-C8-C9-C10 -115°	0.000
2	C1-O2-C3-O4 -1°; O2-C3-C5-C6 159°; C7-C8-C9-C10 -121°	0.052
3	C1-O2-C3-O4 -1°; O2-C3-C5-C6 162°; C7-C8-C9-C10 -122°	0.056
4	C1-O2-C3-O4 0°; O2-C3-C5-C6 -57°; C7-C8-C9-C10 58°	0.084

O=C(O)[C@H](CCl)N[C@H]1CO1

conformer	shape	energy above the lowest (eV)
1	O1-C2-O3-H11 1°; O1-C2-C4-C5 -60°; C2-C4-C5-Cl6 -65°; C2-C4-N7-C8 -166°; C4-N7-C8-C9 -146°	0.000
2	O1-C2-O3-H11 -1°; O1-C2-C4-C5 121°; C2-C4-C5-Cl6 -61°; C2-C4-N7-C8 -69°; C4-N7-C8-C9 -141°	0.000
3	O1-C2-O3-H11 -2°; O1-C2-C4-C5 116°; C2-C4-C5-Cl6 -61°; C2-C4-N7-C8 -73°; C4-N7-C8-C9 102°	0.053
4	O1-C2-O3-H11 179°; O1-C2-C4-C5 -39°; C2-C4-C5-Cl6 -72°; C2-C4-N7-C8 -149°; C4-N7-C8-C9 83°; hydrogen bond O3-H···N7 1.94 Å	0.081
5	O1-C2-O3-H11 -3°; O1-C2-C4-C5 68°; C2-C4-C5-Cl6 59°; C2-C4-N7-C8 -69°; C4-N7-C8-C9 94°	0.089

O=C(O)[C@H](CCl)N[C@@H]1CO1

conformer	shape	energy above the lowest (eV)
1	O1-C2-O3-H11 1°; O1-C2-C4-C5 61°; C2-C4-C5-Cl6 61°; C2-C4-N7-C8 -77°; C4-N7-C8-C9 142°	0.000
2	O1-C2-O3-H11 -2°; O1-C2-C4-C5 -122°; C2-C4-C5-Cl6 56°; C2-C4-N7-C8 -67°; C4-N7-C8-C9 149°	0.045
3	O1-C2-O3-H11 0°; O1-C2-C4-C5 122°; C2-C4-C5-Cl6 170°; C2-C4-N7-C8 66°; C4-N7-C8-C9 144°	0.050
4	O1-C2-O3-H11 179°; O1-C2-C4-C5 -36°; C2-C4-C5-Cl6 -72°; C2-C4-N7-C8 -151°; C4-N7-C8-C9 146°; hydrogen bond O3-H···N7 1.95 Å	0.054
5	O1-C2-O3-H11 180°; O1-C2-C4-C5 -73°; C2-C4-C5-Cl6 176°; C2-C4-N7-C8 -89°; C4-N7-C8-C9 -92°; hydrogen bond O3-H···N7 1.94 Å	0.073

C=C(C)C[C@H](N)c1ccc(N)cc1

conformer	shape	energy above the lowest (eV)
1	C1-C2-C4-C5 107°; C2-C4-C5-N6 -63°; C4-C5-N6-H22 174°; C4-C5-C7-C8 77°; C9-C10-N11-H26 28°	0.000
2	C1-C2-C4-C5 -15°; C2-C4-C5-N6 -67°; C4-C5-N6-H22 58°; C4-C5-C7-C8 76°; C9-C10-N11-H26 26°	0.044
3	C1-C2-C4-C5 -110°; C2-C4-C5-N6 -177°; C4-C5-N6-H22 179°; C4-C5-C7-C8 72°; C9-C10-N11-H26 -156°	0.047
4	C1-C2-C4-C5 -77°; C2-C4-C5-N6 -56°; C4-C5-N6-H22 -177°; C4-C5-C7-C8 -103°; C9-C10-N11-H26 -156°	0.063
5	C1-C2-C4-C5 -113°; C2-C4-C5-N6 -176°; C4-C5-N6-H22 -175°; C4-C5-C7-C8 67°; C9-C10-N11-H26 -28°	0.071

C[Si](C)(C)CC(=O)/N=C/c1ccc(F)cc1

conformer	shape	energy above the lowest (eV)
1	C1-Si2-C5-C6 -58°; Si2-C5-C6-O7 -86°; C5-C6-N8-C9 142°; N8-C9-C10-C11 -2°	0.000
2	C1-Si2-C5-C6 -54°; Si2-C5-C6-O7 -85°; C5-C6-N8-C9 142°; N8-C9-C10-C11 -1°	0.001
3	C1-Si2-C5-C6 172°; Si2-C5-C6-O7 -92°; C5-C6-N8-C9 142°; N8-C9-C10-C11 -180°	0.002
4	C1-Si2-C5-C6 -53°; Si2-C5-C6-O7 -84°; C5-C6-N8-C9 142°; N8-C9-C10-C11 0°	0.002

C[Si](C)(C)CC(=O)/N=C\c1ccc(F)cc1

conformer	shape	energy above the lowest (eV)
1	C1-Si2-C5-C6 73°; Si2-C5-C6-O7 95°; C5-C6-N8-C9 -91°; N8-C9-C10-C11 162°	0.000
2	C1-Si2-C5-C6 -70°; Si2-C5-C6-O7 -89°; C5-C6-N8-C9 94°; N8-C9-C10-C11 18°	0.000
3	C1-Si2-C5-C6 -179°; Si2-C5-C6-O7 87°; C5-C6-N8-C9 -90°; N8-C9-C10-C11 -22°	0.003
4	C1-Si2-C5-C6 170°; Si2-C5-C6-O7 -81°; C5-C6-N8-C9 -108°; N8-C9-C10-C11 149°	0.024
5	C1-Si2-C5-C6 68°; Si2-C5-C6-O7 -16°; C5-C6-N8-C9 -89°; N8-C9-C10-C11 162°	0.057